Bond dissociation enthalpies (computed, isolated molecules, 298.15 K, machine-learned potential, ±2 kJ/mol):

**CC(C)(C)CC(=O)NCF**

| bond | radicals formed | bond dissociation enthalpy (kJ/mol) |
| --- | --- | --- |
| C-C | [CH3] (methyl radical) + C[C](C)CC(=O)NCF | 363 |
| C-C | C[C](C)C (tert-butyl radical) + [CH2]C(=O)NCF | 349 |
| C-C | [CH2]C(C)(C)C + O=[C]NCF | 372 |
| C-N | CC(C)(C)C[C]=O + [NH]CF | 398 |
| C-N | CC(C)(C)CC([NH])=O + [CH2]F | 423 |
| C-F | [CH2]NC(=O)CC(C)(C)C + [F] (fluorine atom) | 457 |
| C-H | [CH2]C(C)(C)CC(=O)NCF + [H] (hydrogen atom) | 430 |
| C-H | CC(C)(C)[CH]C(=O)NCF + [H] (hydrogen atom) | 398 |
| N-H | CC(C)(C)CC(=O)[N]CF + [H] (hydrogen atom) | 461 |
| C-H | CC(C)(C)CC(=O)N[CH]F + [H] (hydrogen atom) | 415 |

**CC(C)(C)CC(=O)NCN**

| bond | radicals formed | bond dissociation enthalpy (kJ/mol) |
| --- | --- | --- |
| C-C | [CH3] (methyl radical) + C[C](C)CC(=O)NCN | 363 |
| C-C | C[C](C)C (tert-butyl radical) + [CH2]C(=O)NCN | 348 |
| C-C | [CH2]C(C)(C)C + NCN[C]=O | 368 |
| C-N | CC(C)(C)C[C]=O + [NH]CN | 403 |
| C-N | CC(C)(C)CC([NH])=O + [CH2]N | 387 |
| C-N | [CH2]NC(=O)CC(C)(C)C + [NH2] (amino radical) | 346 |
| C-H | [CH2]C(C)(C)CC(=O)NCN + [H] (hydrogen atom) | 430 |
| C-H | CC(C)(C)[CH]C(=O)NCN + [H] (hydrogen atom) | 398 |
| N-H | CC(C)(C)CC(=O)[N]CN + [H] (hydrogen atom) | 453 |
| C-H | CC(C)(C)CC(=O)N[CH]N + [H] (hydrogen atom) | 392 |
| N-H | CC(C)(C)CC(=O)NC[NH] + [H] (hydrogen atom) | 426 |

**CC(C)(C)CC(=O)NCO**

| bond | radicals formed | bond dissociation enthalpy (kJ/mol) |
| --- | --- | --- |
| C-C | [CH3] (methyl radical) + C[C](C)CC(=O)NCO | 364 |
| C-C | C[C](C)C (tert-butyl radical) + [CH2]C(=O)NCO | 348 |
| C-C | [CH2]C(C)(C)C + O=[C]NCO | 375 |
| C-N | CC(C)(C)C[C]=O + [NH]CO | 407 |
| C-N | CC(C)(C)CC([NH])=O + [CH2]O | 411 |
| C-O | [CH2]NC(=O)CC(C)(C)C + [OH] (hydroxyl radical) | 389 |
| C-H | [CH2]C(C)(C)CC(=O)NCO + [H] (hydrogen atom) | 431 |
| C-H | CC(C)(C)[CH]C(=O)NCO + [H] (hydrogen atom) | 398 |
| N-H | CC(C)(C)CC(=O)[N]CO + [H] (hydrogen atom) | 452 |
| C-H | CC(C)(C)CC(=O)N[CH]O + [H] (hydrogen atom) | 389 |
| O-H | CC(C)(C)CC(=O)NC[O] + [H] (hydrogen atom) | 452 |

**CC(C)(C)CC(=O)NCS**

| bond | radicals formed | bond dissociation enthalpy (kJ/mol) |
| --- | --- | --- |
| C-C | [CH3] (methyl radical) + C[C](C)CC(=O)NCS | 363 |
| C-C | C[C](C)C (tert-butyl radical) + [CH2]C(=O)NCS | 349 |
| C-C | [CH2]C(C)(C)C + O=[C]NCS | 375 |
| C-N | CC(C)(C)C[C]=O + [NH]CS | 403 |
| C-N | CC(C)(C)CC([NH])=O + [CH2]S | 381 |
| C-S | [CH2]NC(=O)CC(C)(C)C + [SH] (sulfanyl radical) | 290 |
| C-H | [CH2]C(C)(C)CC(=O)NCS + [H] (hydrogen atom) | 429 |
| C-H | CC(C)(C)[CH]C(=O)NCS + [H] (hydrogen atom) | 398 |
| N-H | CC(C)(C)CC(=O)[N]CS + [H] (hydrogen atom) | 451 |
| C-H | CC(C)(C)CC(=O)N[CH]S + [H] (hydrogen atom) | 386 |
| S-H | CC(C)(C)CC(=O)NC[S] + [H] (hydrogen atom) | 370 |

**CC(C)(C)CC(=O)NC[N+](=O)[O-]**

| bond | radicals formed | bond dissociation enthalpy (kJ/mol) |
| --- | --- | --- |
| C-C | [CH3] (methyl radical) + C[C](C)CC(=O)NC[N+](=O)[O-] | 362 |
| C-C | C[C](C)C (tert-butyl radical) + [CH2]C(=O)NC[N+](=O)[O-] | 351 |
| C-C | [CH2]C(C)(C)C + O=[C]NC[N+](=O)[O-] | 383 |
| C-N | CC(C)(C)C[C]=O + [NH]C[N+](=O)[O-] | 402 |
| C-N | CC(C)(C)CC([NH])=O + [CH2][N+](=O)[O-] | 408 |
| C-H | [CH2]C(C)(C)CC(=O)NC[N+](=O)[O-] + [H] (hydrogen atom) | 424 |
| C-H | CC(C)(C)[CH]C(=O)NC[N+](=O)[O-] + [H] (hydrogen atom) | 398 |
| N-H | CC(C)(C)CC(=O)[N]C[N+](=O)[O-] + [H] (hydrogen atom) | 464 |
| C-H | CC(C)(C)CC(=O)N[CH][N+](=O)[O-] + [H] (hydrogen atom) | 369 |
| C-N | [CH2]NC(=O)CC(C)(C)C + O=[N+][O-] | 234 |

**CC(C)(C)CC(=O)NCc1ccc(N)cc1**

| bond | radicals formed | bond dissociation enthalpy (kJ/mol) |
| --- | --- | --- |
| C-C | [CH3] (methyl radical) + C[C](C)CC(=O)NCc1ccc(N)cc1 | 366 |
| C-C | C[C](C)C (tert-butyl radical) + [CH2]C(=O)NCc1ccc(N)cc1 | 352 |
| C-C | [CH2]C(C)(C)C + Nc1ccc(CN[C]=O)cc1 | 371 |
| C-N | CC(C)(C)C[C]=O + [NH]Cc1ccc(N)cc1 | 409 |
| C-N | CC(C)(C)CC([NH])=O + [CH2]c1ccc(N)cc1 | 351 |
| C-C | [CH2]NC(=O)CC(C)(C)C + Nc1cc[c]cc1 | 409 |
| C-N | CC(C)(C)CC(=O)NCc1cc[c]cc1 + [NH2] (amino radical) | 436 |
| C-H | [CH2]C(C)(C)CC(=O)NCc1ccc(N)cc1 + [H] (hydrogen atom) | 430 |
| C-H | CC(C)(C)[CH]C(=O)NCc1ccc(N)cc1 + [H] (hydrogen atom) | 401 |
| N-H | CC(C)(C)CC(=O)[N]Cc1ccc(N)cc1 + [H] (hydrogen atom) | 449 |
| C-H | CC(C)(C)CC(=O)N[CH]c1ccc(N)cc1 + [H] (hydrogen atom) | 347 |
| C-H | CC(C)(C)CC(=O)NCc1[c]cc(N)cc1 + [H] (hydrogen atom) | 473 |
| C-H | CC(C)(C)CC(=O)NCc1c[c]c(N)cc1 + [H] (hydrogen atom) | 473 |
| N-H | CC(C)(C)CC(=O)NCc1ccc([NH])cc1 + [H] (hydrogen atom) | 379 |

**CC(C)(C)CNC(=O)CC#N**

| bond | radicals formed | bond dissociation enthalpy (kJ/mol) |
| --- | --- | --- |
| C-C | [CH3] (methyl radical) + C[C](C)CNC(=O)CC#N | 370 |
| C-C | C[C](C)C (tert-butyl radical) + [CH2]NC(=O)CC#N | 344 |
| C-N | [CH2]C(C)(C)C + N#CCC([NH])=O | 424 |
| C-N | CC(C)(C)C[NH] + N#CC[C]=O | 424 |
| C-C | CC(C)(C)CN[C]=O + [CH2]C#N | 338 |
| C-C | [CH2]C(=O)NCC(C)(C)C + [C]#N | 490 |
| C-H | [CH2]C(C)(C)CNC(=O)CC#N + [H] (hydrogen atom) | 430 |
| C-H | CC(C)(C)[CH]NC(=O)CC#N + [H] (hydrogen atom) | 413 |
| N-H | CC(C)(C)C[N]C(=O)CC#N + [H] (hydrogen atom) | 459 |
| C-H | CC(C)(C)CNC(=O)[CH]C#N + [H] (hydrogen atom) | 383 |

**CC(C)(C)CNC(=O)CC(F)(F)F**

| bond | radicals formed | bond dissociation enthalpy (kJ/mol) |
| --- | --- | --- |
| C-C | [CH3] (methyl radical) + C[C](C)CNC(=O)CC(F)(F)F | 370 |
| C-C | C[C](C)C (tert-butyl radical) + [CH2]NC(=O)CC(F)(F)F | 345 |
| C-N | [CH2]C(C)(C)C + [NH]C(=O)CC(F)(F)F | 417 |
| C-N | CC(C)(C)C[NH] + O=[C]CC(F)(F)F | 414 |
| C-C | CC(C)(C)CN[C]=O + [CH2]C(F)(F)F | 371 |
| C-C | [CH2]C(=O)NCC(C)(C)C + F[C](F)F | 401 |
| C-F | CC(C)(C)CNC(=O)C[C](F)F + [F] (fluorine atom) | 529 |
| C-H | [CH2]C(C)(C)CNC(=O)CC(F)(F)F + [H] (hydrogen atom) | 427 |
| C-H | CC(C)(C)[CH]NC(=O)CC(F)(F)F + [H] (hydrogen atom) | 398 |
| N-H | CC(C)(C)C[N]C(=O)CC(F)(F)F + [H] (hydrogen atom) | 457 |
| C-H | CC(C)(C)CNC(=O)[CH]C(F)(F)F + [H] (hydrogen atom) | 420 |